Computed electron affinities of radicals (isolated molecules, 298.15 K, machine-learned potential, ±2 kJ/mol):

radical: anion, electron affinity (kJ/mol)
- CC(C)CC([NH])CO: CC(C)CC([NH-])CO, 145
- CC(C)CC(N)C[O]: CC(C)CC(N)C[O-], 202
- C=CCC(=N[O])c1cccs1: C=CCC(=N[O-])c1cccs1, 204
- C#CCCC(O)(O)S([CH2])=O: C#CCCC(O)(O)S([CH2-])=O, 227
- CC(Cl)CC([NH])=O: CC(Cl)CC([NH-])=O, 308
- [C]#CCCC(O)(O)S(C)=O: [C-]#CCCC(O)(O)S(C)=O, 354